**Calculated conformers (gas phase, atoms numbered as in the SMILES, hydrogens last, ±0.1 kcal/mol)**

C=CO[C@@H](/C=C\CF)CC(=O)O:

| conformer | shape | energy above the lowest (kcal/mol) |
| --- | --- | --- |
| 1 | C1-C2-O3-C4 -175°; C2-O3-C4-C5 68°; O3-C4-C5-C6 -135°; C5-C6-C7-F8 134°; O3-C4-C9-C10 169° | 0.00 |
| 2 | C1-C2-O3-C4 -1°; C2-O3-C4-C5 161°; O3-C4-C5-C6 -136°; C5-C6-C7-F8 -131°; O3-C4-C9-C10 164° | 0.40 |
| 3 | C1-C2-O3-C4 -3°; C2-O3-C4-C5 75°; O3-C4-C5-C6 29°; C5-C6-C7-F8 161°; O3-C4-C9-C10 171° | 0.44 |
| 4 | C1-C2-O3-C4 159°; C2-O3-C4-C5 163°; O3-C4-C5-C6 -137°; C5-C6-C7-F8 138°; O3-C4-C9-C10 171° | 1.08 |

C=CO[C@@H](/C=C/CF)CC(C)=O:

| conformer | shape | energy above the lowest (kcal/mol) |
| --- | --- | --- |
| 1 | C1-C2-O3-C4 -6°; C2-O3-C4-C5 81°; O3-C4-C5-C6 8°; C5-C6-C7-F8 -3°; O3-C4-C9-C10 170° | 0.00 |
| 2 | C1-C2-O3-C4 -1°; C2-O3-C4-C5 160°; O3-C4-C5-C6 0°; C5-C6-C7-F8 -2°; O3-C4-C9-C10 165° | 0.20 |
| 3 | C1-C2-O3-C4 -7°; C2-O3-C4-C5 82°; O3-C4-C5-C6 9°; C5-C6-C7-F8 0°; O3-C4-C9-C10 57° | 0.49 |
| 4 | C1-C2-O3-C4 -175°; C2-O3-C4-C5 75°; O3-C4-C5-C6 8°; C5-C6-C7-F8 121°; O3-C4-C9-C10 171° | 0.80 |
| 5 | C1-C2-O3-C4 -1°; C2-O3-C4-C5 160°; O3-C4-C5-C6 -1°; C5-C6-C7-F8 2°; O3-C4-C9-C10 -72° | 1.57 |

C=CO[C@@H](/C=C/CF)CN:

| conformer | shape | energy above the lowest (kcal/mol) |
| --- | --- | --- |
| 1 | C1-C2-O3-C4 -6°; C2-O3-C4-C5 80°; O3-C4-C5-C6 8°; C5-C6-C7-F8 -3°; O3-C4-C9-N10 -59° | 0.00 |
| 2 | C1-C2-O3-C4 0°; C2-O3-C4-C5 74°; O3-C4-C5-C6 -147°; C5-C6-C7-F8 117°; O3-C4-C9-N10 174° | 0.71 |
| 3 | C1-C2-O3-C4 161°; C2-O3-C4-C5 164°; O3-C4-C5-C6 4°; C5-C6-C7-F8 -1°; O3-C4-C9-N10 -57° | 1.36 |
| 4 | C1-C2-O3-C4 -177°; C2-O3-C4-C5 71°; O3-C4-C5-C6 -126°; C5-C6-C7-F8 0°; O3-C4-C9-N10 59° | 1.45 |
| 5 | C1-C2-O3-C4 -6°; C2-O3-C4-C5 80°; O3-C4-C5-C6 10°; C5-C6-C7-F8 -1°; O3-C4-C9-N10 179° | 1.53 |

C=CO[C@@H](/C=C\CF)CN:

| conformer | shape | energy above the lowest (kcal/mol) |
| --- | --- | --- |
| 1 | C1-C2-O3-C4 -5°; C2-O3-C4-C5 76°; O3-C4-C5-C6 27°; C5-C6-C7-F8 162°; O3-C4-C9-N10 64° | 0.00 |
| 2 | C1-C2-O3-C4 -5°; C2-O3-C4-C5 76°; O3-C4-C5-C6 22°; C5-C6-C7-F8 152°; O3-C4-C9-N10 -60° | 0.10 |
| 3 | C1-C2-O3-C4 -3°; C2-O3-C4-C5 75°; O3-C4-C5-C6 30°; C5-C6-C7-F8 158°; O3-C4-C9-N10 179° | 0.91 |
| 4 | C1-C2-O3-C4 -7°; C2-O3-C4-C5 76°; O3-C4-C5-C6 21°; C5-C6-C7-F8 -150°; O3-C4-C9-N10 -61° | 0.97 |
| 5 | C1-C2-O3-C4 1°; C2-O3-C4-C5 77°; O3-C4-C5-C6 -138°; C5-C6-C7-F8 -11°; O3-C4-C9-N10 -61° | 1.13 |

C=CO[C@@H](/C=C/CF)CO:

| conformer | shape | energy above the lowest (kcal/mol) |
| --- | --- | --- |
| 1 | C1-C2-O3-C4 -7°; C2-O3-C4-C5 80°; O3-C4-C5-C6 11°; C5-C6-C7-F8 -1°; O3-C4-C9-O10 62° | 0.00 |
| 2 | C1-C2-O3-C4 -2°; C2-O3-C4-C5 77°; O3-C4-C5-C6 -142°; C5-C6-C7-F8 120°; O3-C4-C9-O10 59° | 0.56 |
| 3 | C1-C2-O3-C4 -175°; C2-O3-C4-C5 77°; O3-C4-C5-C6 7°; C5-C6-C7-F8 121°; O3-C4-C9-O10 62° | 1.16 |
| 4 | C1-C2-O3-C4 -1°; C2-O3-C4-C5 75°; O3-C4-C5-C6 -144°; C5-C6-C7-F8 4°; O3-C4-C9-O10 176° | 1.64 |

C=CO[C@@H](/C=C/CF)SC:

| conformer | shape | energy above the lowest (kcal/mol) |
| --- | --- | --- |
| 1 | C1-C2-O3-C4 3°; C2-O3-C4-C5 160°; O3-C4-C5-C6 7°; C5-C6-C7-F8 -118°; O3-C4-S9-C10 -60° | 0.00 |
| 2 | C1-C2-O3-C4 179°; C2-O3-C4-C5 170°; O3-C4-C5-C6 8°; C5-C6-C7-F8 122°; O3-C4-S9-C10 -58° | 0.45 |
| 3 | C1-C2-O3-C4 -9°; C2-O3-C4-C5 83°; O3-C4-C5-C6 10°; C5-C6-C7-F8 0°; O3-C4-S9-C10 68° | 0.84 |
| 4 | C1-C2-O3-C4 -9°; C2-O3-C4-C5 83°; O3-C4-C5-C6 9°; C5-C6-C7-F8 -1°; O3-C4-S9-C10 -64° | 0.91 |
| 5 | C1-C2-O3-C4 178°; C2-O3-C4-C5 -69°; O3-C4-C5-C6 -7°; C5-C6-C7-F8 122°; O3-C4-S9-C10 58° | 1.59 |